Reaction energies, calculated (isolated molecules, 298.15 K, ±0.02 to 0.05 eV)

reaction: reaction enthalpy (eV) | ΔG (eV)
- O=CCNC(=O)CS + ClCl (chlorine) → O=CCNC(=O)C(S)Cl + Cl (hydrogen chloride): -1.086 | -1.046
- O=CCNC(=O)CS + CN (methylamine) → CN=CCNC(=O)CS + O (water): -0.265 | -0.204
- Cc1ccc(CSSCc2ccc(N)cc2)cc1 + O[N+](=O)[O-] (nitric acid) → Cc1ccc(CSSCc2ccc(N)cc2)cc1[N+](=O)[O-] + O (water): -1.337 | -1.201
- Cc1ccc(CSSCc2ccc(N)cc2)cc1 + ClCl (chlorine) → Cc1ccc(CSSC(Cl)c2ccc(N)cc2)cc1 + Cl (hydrogen chloride): -1.246 | -1.206
- CS(=O)CCc1ccco1 + C (methane) → CCc1ccco1 (2-ethylfuran) + CS(C)=O (dimethyl sulfoxide): 0.162 | 0.058
- CS(=O)CCc1ccco1 + ClCl (chlorine) → CS(=O)CC(Cl)c1ccco1 + Cl (hydrogen chloride): -1.200 | -1.178
- CCCC(Cl)C1CC1 + [H][H] (hydrogen) → CCCC(Cl)CCC: -1.562 | -1.229
- CCCC(Cl)C1CC1 → CCCC=C1CC1 + Cl (hydrogen chloride): 1.136 | 0.660
- C=Cc1cccc(NC[N+](=O)[O-])c1 + BrBr (bromine) → O=[N+]([O-])CNc1cccc(C(Br)CBr)c1: -1.156 | -0.631
- C=Cc1cccc(NC[N+](=O)[O-])c1 + O[N+](=O)[O-] (nitric acid) → C=Cc1cccc(NC[N+](=O)[O-])c1[N+](=O)[O-] + O (water): -1.138 | -1.046
- CSc1ncccc1N(C)C + ClCl (chlorine) → CN(C)c1cccnc1SCCl + Cl (hydrogen chloride): -1.155 | -1.122
- CSc1ncccc1N(C)C + O[N+](=O)[O-] (nitric acid) → CSc1ncc([N+](=O)[O-])cc1N(C)C + O (water): -1.301 | -1.242